Bond strengths (calculated, isolated molecules, 298.15 K, some bonds left out, from a machine-learned potential, ±0.5 kcal/mol)

O=C(O)CNC(=O)O

| bond | radicals formed | bond dissociation enthalpy (kcal/mol) |
| --- | --- | --- |
| C-H | O=C(O)[CH]NC(=O)O + [H] | 84.2 |
| C-C | O=[C]O + [CH2]NC(=O)O | 86.3 |
| C-N | [CH2]C(=O)O + [NH]C(=O)O | 92.6 |
| C-N | [NH]CC(=O)O + O=[C]O | 101.4 |
| C-O | O=[C]NCC(=O)O + [OH] | 109.6 |
| C-O | O=[C]CNC(=O)O + [OH] | 110.3 |
| N-H | O=C(O)C[N]C(=O)O + [H] | 110.6 |
| O-H | [O]C(=O)NCC(=O)O + [H] | 110.8 |
| O-H | [O]C(=O)CNC(=O)O + [H] | 111.5 |

O=C(O)N(Br)c1ccc(C(F)(F)F)cc1

| bond | radicals formed | bond dissociation enthalpy (kcal/mol) |
| --- | --- | --- |
| Br-N | O=C(O)[N]c1ccc(C(F)(F)F)cc1 + [Br] | 39.5 |
| C-N | O=[C]O + FC(F)(F)c1ccc([N]Br)cc1 | 72.2 |
| C-N | O=C(O)[N]Br + FC(F)(F)c1cc[c]cc1 | 94.4 |
| O-H | [O]C(=O)N(Br)c1ccc(C(F)(F)F)cc1 + [H] | 107.9 |
| C-C | O=C(O)N(Br)c1cc[c]cc1 + F[C](F)F | 110.6 |
| C-H | O=C(O)N(Br)c1[c]cc(C(F)(F)F)cc1 + [H] | 113.0 |
| C-H | O=C(O)N(Br)c1c[c]c(C(F)(F)F)cc1 + [H] | 114.3 |
| C-F | O=C(O)N(Br)c1ccc([C](F)F)cc1 + [F] | 118.3 |

O=C(O)N(C(=O)O)C(F)(F)F

| bond | radicals formed | bond dissociation enthalpy (kcal/mol) |
| --- | --- | --- |
| C-N | O=[C]O + O=C(O)[N]C(F)(F)F | 95.8 |
| C-N | O=C(O)[N]C(=O)O + F[C](F)F | 99.1 |
| C-O | O=[C]N(C(=O)O)C(F)(F)F + [OH] | 106.8 |
| O-H | [O]C(=O)N(C(=O)O)C(F)(F)F + [H] | 113.0 |
| C-F | O=C(O)N([C](F)F)C(=O)O + [F] | 119.7 |

O=C(O)N(CCO)c1ccc(F)cc1

| bond | radicals formed | bond dissociation enthalpy (kcal/mol) |
| --- | --- | --- |
| C-N | O=C(O)[N]c1ccc(F)cc1 + [CH2]CO | 82.1 |
| C-C | [CH2]N(C(=O)O)c1ccc(F)cc1 + [CH2]O | 83.2 |
| C-N | O=[C]O + OCC[N]c1ccc(F)cc1 | 84.5 |
| C-H | O=C(O)N(C[CH]O)c1ccc(F)cc1 + [H] | 93.0 |
| C-H | O=C(O)N([CH]CO)c1ccc(F)cc1 + [H] | 96.8 |
| C-O | [CH2]CN(C(=O)O)c1ccc(F)cc1 + [OH] | 97.0 |
| C-N | O=C(O)[N]CCO + Fc1cc[c]cc1 | 105.0 |
| O-H | [O]CCN(C(=O)O)c1ccc(F)cc1 + [H] | 106.1 |
| C-O | O=[C]N(CCO)c1ccc(F)cc1 + [OH] | 108.2 |
| O-H | [O]C(=O)N(CCO)c1ccc(F)cc1 + [H] | 109.2 |
| C-H | O=C(O)N(CCO)c1[c]cc(F)cc1 + [H] | 115.2 |
| C-H | O=C(O)N(CCO)c1c[c]c(F)cc1 + [H] | 115.3 |
| C-F | O=C(O)N(CCO)c1cc[c]cc1 + [F] | 126.5 |

O=C(O)N(CF)B(O)O

| bond | radicals formed | bond dissociation enthalpy (kcal/mol) |
| --- | --- | --- |
| C-H | O=C(O)N([CH]F)B(O)O + [H] | 101.4 |
| C-N | O=C(O)[N]B(O)O + [CH2]F | 106.1 |
| C-N | O=[C]O + OB(O)[N]CF | 110.0 |
| C-O | O=[C]N(CF)B(O)O + [OH] | 110.8 |
| C-F | [CH2]N(B(O)O)C(=O)O + [F] | 110.8 |
| O-H | [O]C(=O)N(CF)B(O)O + [H] | 111.8 |
| O-H | [O]B(O)N(CF)C(=O)O + [H] | 121.5 |
| B-N | O=C(O)[N]CF + O[B]O | 135.2 |
| B-O | O=C(O)N([B]O)CF + [OH] | 153.2 |

O=C(O)N(CF)c1ccncc1

| bond | radicals formed | bond dissociation enthalpy (kcal/mol) |
| --- | --- | --- |
| C-N | O=C(O)[N]c1ccncc1 + [CH2]F | 87.0 |
| C-N | O=[C]O + FC[N]c1ccncc1 | 88.7 |
| C-H | O=C(O)N([CH]F)c1ccncc1 + [H] | 100.4 |
| C-N | O=C(O)[N]CF + [c]1ccncc1 | 106.1 |
| C-O | O=[C]N(CF)c1ccncc1 + [OH] | 107.6 |
| C-H | O=C(O)N(CF)c1c[c]ncc1 + [H] | 107.9 |
| O-H | [O]C(=O)N(CF)c1ccncc1 + [H] | 108.9 |
| C-F | [CH2]N(C(=O)O)c1ccncc1 + [F] | 110.1 |
| C-H | O=C(O)N(CF)c1[c]cncc1 + [H] | 113.8 |

O=C(O)N(CO)[N+](=O)[O-]

| bond | radicals formed | bond dissociation enthalpy (kcal/mol) |
| --- | --- | --- |
| N-N | O=C(O)[N]CO + O=[N+][O-] | 45.8 |
| C-N | O=[C]O + O=[N+]([O-])[N]CO | 91.7 |
| C-O | [CH2]N(C(=O)O)[N+](=O)[O-] + [OH] | 93.5 |
| C-N | O=C(O)[N][N+](=O)[O-] + [CH2]O | 95.2 |
| C-H | O=C(O)N([CH]O)[N+](=O)[O-] + [H] | 96.1 |
| O-H | [O]CN(C(=O)O)[N+](=O)[O-] + [H] | 108.0 |
| C-O | O=[C]N(CO)[N+](=O)[O-] + [OH] | 108.3 |
| O-H | [O]C(=O)N(CO)[N+](=O)[O-] + [H] | 112.1 |

O=C(O)N(Cc1ccccc1)c1ccc(Cl)cc1

| bond | radicals formed | bond dissociation enthalpy (kcal/mol) |
| --- | --- | --- |
| C-N | O=C(O)[N]c1ccc(Cl)cc1 + [CH2]c1ccccc1 | 68.6 |
| C-H | O=C(O)N([CH]c1ccccc1)c1ccc(Cl)cc1 + [H] | 86.2 |
| C-N | O=[C]O + Clc1ccc([N]Cc2ccccc2)cc1 | 86.4 |
| C-Cl | O=C(O)N(Cc1ccccc1)c1cc[c]cc1 + [Cl] | 97.0 |
| C-C | [CH2]N(C(=O)O)c1ccc(Cl)cc1 + [c]1ccccc1 | 98.0 |
| C-N | O=C(O)[N]Cc1ccccc1 + Clc1cc[c]cc1 | 106.5 |
| C-O | O=[C]N(Cc1ccccc1)c1ccc(Cl)cc1 + [OH] | 106.9 |
| O-H | [O]C(=O)N(Cc1ccccc1)c1ccc(Cl)cc1 + [H] | 108.4 |
| C-H | O=C(O)N(Cc1c[c]ccc1)c1ccc(Cl)cc1 + [H] | 112.7 |
| C-H | O=C(O)N(Cc1cc[c]cc1)c1ccc(Cl)cc1 + [H] | 112.8 |
| C-H | O=C(O)N(Cc1[c]cccc1)c1ccc(Cl)cc1 + [H] | 112.8 |
| C-H | O=C(O)N(Cc1ccccc1)c1[c]cc(Cl)cc1 + [H] | 113.5 |
| C-H | O=C(O)N(Cc1ccccc1)c1c[c]c(Cl)cc1 + [H] | 114.5 |